# Computed reaction enthalpies from bond strengths (gas phase, 298.15 K, bond dissociation enthalpies in kJ/mol, machine-learned potential, ±2 kJ/mol)

CC(C)CC(N)=O + BrBr -> Br + CC(C)(Br)CC(N)=O: ΔH -61 kJ/mol
  broken: H-C in CC(C)CC(N)=O 407, Br-Br in BrBr 192
  formed: H-Br in Br 365, C-Br in CC(C)(Br)CC(N)=O 295

CNC(=O)NCC(N)=O + F -> CNC(=O)NF + CC(N)=O: ΔH 235 kJ/mol
  broken: N-C in CNC(=O)NCC(N)=O 372, F-H in F 570
  formed: N-F in CNC(=O)NF 295, C-H in CC(N)=O 412